# Computed conformers of CO[C@H]1C[C@H]2CCO[C@@H]2C1 (isolated molecules, atoms numbered as in the SMILES, hydrogens last, machine-learned potential, ±0.004 eV)

conformer,shape,energy above the lowest (eV)
1,C1-O2-C3-C4 165°,0.000
2,C1-O2-C3-C4 69°,0.007
3,C1-O2-C3-C4 -68°,0.101